## Computed conformers (isolated molecules, atoms numbered as in the SMILES, hydrogens last, ±0.1 kcal/mol)

### FC(F)c1nnon1

conformer	shape	relative energy (kcal/mol)
1	F1-C2-C4-N5 -58°	0.00
2	F1-C2-C4-N5 -121°	1.11

### FC(F)n1cc(/N=N/c2cnn[nH]2)cn1

conformer	shape	relative energy (kcal/mol)
1	F1-C2-N4-C5 58°; C5-C6-N7-N8 -180°; N7-N8-C9-C10 -180°	0.00
2	F1-C2-N4-C5 59°; C5-C6-N7-N8 0°; N7-N8-C9-C10 180°	0.60
3	F1-C2-N4-C5 58°; C5-C6-N7-N8 180°; N7-N8-C9-C10 0°	1.26
4	F1-C2-N4-C5 -58°; C5-C6-N7-N8 -1°; N7-N8-C9-C10 -1°	1.99

### FC(F)n1ccc(CNc2cccc3ccccc23)c1

conformer	shape	relative energy (kcal/mol)
1	F1-C2-N4-C5 50°; C6-C7-C8-N9 -64°; C7-C8-N9-C10 -174°; C8-N9-C10-C11 -13°	0.00
2	F1-C2-N4-C5 51°; C6-C7-C8-N9 145°; C7-C8-N9-C10 -178°; C8-N9-C10-C11 -11°	0.39
3	F1-C2-N4-C5 57°; C6-C7-C8-N9 179°; C7-C8-N9-C10 69°; C8-N9-C10-C11 11°	0.44
4	F1-C2-N4-C5 53°; C6-C7-C8-N9 -41°; C7-C8-N9-C10 -61°; C8-N9-C10-C11 -14°	1.32
5	F1-C2-N4-C5 158°; C6-C7-C8-N9 37°; C7-C8-N9-C10 78°; C8-N9-C10-C11 -10°	2.15